# Computed isomers of C9H11F3O3 (isolated molecules, 298.15 K, from a machine-learned potential, ±0.2 kcal/mol)

| isomer | enthalpy above the lowest of these (kcal/mol) |
| --- | --- |
| COC(=O)[C@H]1C[C@H](C(F)(F)F)CCC1=O | 0.0 |
| COC(=O)[C@H]1C[C@@H](C(F)(F)F)CCC1=O | 0.0 |